Computed electron affinities of radicals (gas phase, 298.15 K, ±0.02 eV)

radical: anion, electron affinity (eV)
- [C]#CC(O)C(O)CC=C: [C-]#CC(O)C(O)CC=C, 3.600
- C#CC([O])C(O)CC=C: C#CC([O-])C(O)CC=C, 2.828
- C#CC(O)C([O])CC=C: C#CC(O)C([O-])CC=C, 2.954
- [C]#CCC(O)C(O)CC: [C-]#CCC(O)C(O)CC, 3.444
- C#CCC([O])C(O)CC: C#CCC([O-])C(O)CC, 2.756
- C#CCC(O)C([O])CC: C#CCC(O)C([O-])CC, 2.703